Isomers, computed (gas phase, 298.15 K):

**C9H17NOS (±0.9 kJ/mol)**

isomer: ΔH relative to the lowest isomer listed (kJ/mol)
C1CC[C@H]2COCCN[C@H]2SC1: 0.0
C1CC[C@H]2COCCN[C@@H]2SC1: 11.1

**C8H11ClFNOS3 (±1 kJ/mol)**

ON[C@H]1CS[C@H]2S[C@H]3[C@@H](Cl)[C@H](F)S[C@@H]3[C@H]21: 0.0
ON[C@H]1CS[C@H]2S[C@H]3[C@H](Cl)[C@H](F)S[C@H]3[C@@H]21: 3.2
ON[C@H]1CS[C@@H]2S[C@H]3[C@H](Cl)[C@@H](F)S[C@H]3[C@H]21: 3.4
ON[C@H]1CS[C@H]2S[C@@H]3[C@H](Cl)[C@H](F)S[C@H]3[C@@H]21: 52.2

**C14H10ClN5O4 (±1.4 kJ/mol)**

N#C/C(=C\c1c(Cl)nnn1C(=O)C[C@H](O)c1ccccc1)[N+](=O)[O-]: 0.0
N#C/C(=C/c1c(Cl)nnn1C(=O)C[C@H](O)c1ccccc1)[N+](=O)[O-]: 15.1

**C9H17F2NO5S2 (±1.2 kJ/mol)**

CS(=O)(=O)[C@H]1CN(CO)CC[C@]1(C(F)F)S(C)(=O)=O: 0.0
CS(=O)(=O)[C@H]1CN(CO)CC[C@@]1(C(F)F)S(C)(=O)=O: 4.8

**C11H14FNO (±3 kJ/mol)**

CC(=O)NC[C@H](F)Cc1ccccc1: 0.0
CCCN(C=O)Cc1ccc(F)cc1: 51.7
O=CN(CCF)CCc1ccccc1: 59.1
CC(=O)[C@H](CN)Cc1ccc(F)cc1: 68.7
Cc1ccc(CC(=N)OCCF)cc1: 83.6
CCCC(=N)OCc1ccc(F)cc1: 84.4
N=C(CCF)OCCc1ccccc1: 89.6
NCC[C@H](CC=O)c1ccc(F)cc1: 102.5

**C10H18N2O4S (±1.1 kJ/mol)**

COC(=O)[C@H]1CCN[C@@H](N)C[C@@]1(S)C(=O)OC: 0.0
COC(=O)[C@H]1CCN[C@H](N)C[C@]1(S)C(=O)OC: 3.4
COC(=O)[C@H]1CCN[C@H](N)C[C@@]1(S)C(=O)OC: 9.8
COC(=O)[C@H]1CCN[C@@H](N)C[C@]1(S)C(=O)OC: 9.8